Distorted molecules, computed positions (bohr), relaxed positions (bohr), forces (hartree/bohr, ±0.00018) and work on the way back, half of force times distance (hartree). Atoms in the order of the SMILES, hydrogens last

## CS[C@H](O)CC(=O)CCN

C1: at (2.957, 6.761, 0.155); relaxed (3.078, 6.821, 0.151); force (0.0474, 0.0311, 0.0015); work (0.0038)
S2: at (2.893, 3.512, 0.781); relaxed (2.848, 3.492, 0.802); force (-0.0006, -0.0157, 0.0096); work (0.0003)
C3: at (1.690, 2.472, -2.250); relaxed (1.652, 2.468, -2.271); force (0.0051, -0.0067, 0.0000); work (-0.0001)
O4: at (-0.532, 3.633, -2.924); relaxed (-0.579, 3.691, -2.985); force (-0.0017, 0.0200, -0.0166); work (0.0011)
C5: at (1.428, -0.370, -2.139); relaxed (1.366, -0.399, -2.174); force (-0.0272, -0.0102, -0.0276); work (0.0015)
C6: at (-0.556, -1.236, -0.297); relaxed (-0.632, -1.259, -0.309); force (-0.0250, -0.0049, 0.0077); work (0.0010)
O7: at (-2.599, -0.137, -0.204); relaxed (-2.640, -0.149, -0.132); force (0.0106, -0.0073, 0.0031); work (-0.0001)
C8: at (-0.041, -3.564, 1.349); relaxed (-0.034, -3.546, 1.270); force (0.0115, -0.0090, -0.0559); work (0.0022)
C9: at (-2.224, -4.524, 2.819); relaxed (-2.262, -4.477, 2.809); force (-0.0285, 0.0346, -0.0108); work (0.0014)
N10: at (-4.220, -5.338, 1.071); relaxed (-4.254, -5.381, 1.125); force (-0.0301, -0.0371, 0.0259); work (0.0020)
H11: at (1.172, 7.488, -0.463); relaxed (1.254, 7.538, -0.459); force (-0.0081, 0.0026, -0.0029); work (-0.0003)
H12: at (4.514, 7.169, -1.277); relaxed (4.499, 7.186, -1.289); force (-0.0238, -0.0031, 0.0140); work (0.0001)
H13: at (3.611, 7.764, 1.919); relaxed (3.633, 7.744, 1.900); force (-0.0113, -0.0115, -0.0167); work (0.0001)
H14: at (3.069, 2.948, -3.695); relaxed (3.067, 2.980, -3.676); force (0.0024, 0.0027, -0.0002); work (0.0000)
H15: at (-1.891, 2.897, -2.002); relaxed (-1.918, 2.933, -1.997); force (-0.0082, -0.0088, 0.0093); work (0.0000)
H16: at (3.163, -1.263, -1.746); relaxed (3.176, -1.282, -1.743); force (0.0235, -0.0103, 0.0033); work (0.0003)
H17: at (0.734, -1.057, -4.075); relaxed (0.766, -1.057, -4.039); force (0.0105, 0.0088, 0.0251); work (0.0006)
H18: at (0.682, -5.092, -0.012); relaxed (0.649, -5.032, 0.007); force (-0.0092, 0.0194, 0.0177); work (0.0009)
H19: at (1.530, -3.037, 2.463); relaxed (1.557, -3.022, 2.486); force (0.0198, 0.0035, 0.0186); work (0.0005)
H20: at (-1.636, -6.044, 3.939); relaxed (-1.638, -6.057, 3.974); force (0.0061, -0.0230, 0.0170); work (0.0004)
H21: at (-2.878, -2.957, 4.038); relaxed (-2.879, -2.969, 4.080); force (0.0023, -0.0078, 0.0012); work (0.0001)
H22: at (-5.639, -6.434, 2.069); relaxed (-5.567, -6.351, 2.116); force (0.0352, 0.0278, -0.0232); work (0.0019)
H23: at (-5.133, -3.824, 0.370); relaxed (-5.146, -3.879, 0.351); force (-0.0007, 0.0047, -0.0003); work (-0.0001)

Sum of the work: 0.0176 hartree. Energy above the relaxed shape: 0.0179 hartree

## c1ccc(O[C@H]2[C@H]3[C@@H](c4ccncc4)[C@@H]23)cc1

C1: at (5.805, 1.971, 3.346); relaxed (5.920, 1.872, 3.169); force (0.0933, -0.0194, -0.1010); work (0.0153)
C2: at (3.928, 1.825, 4.890); relaxed (3.860, 1.678, 4.776); force (-0.1176, -0.0471, 0.0119); work (0.0068)
C3: at (1.523, 0.223, 4.140); relaxed (1.791, 0.170, 4.149); force (0.3133, 0.0509, -0.1595); work (0.0399)
C4: at (1.936, -1.035, 1.952); relaxed (1.815, -1.158, 1.879); force (-0.1072, -0.0484, -0.0120); work (0.0099)
O5: at (-0.104, -2.673, 1.044); relaxed (-0.101, -2.685, 1.066); force (0.0077, 0.0340, 0.0348); work (0.0002)
C6: at (-2.500, -2.426, 2.603); relaxed (-2.390, -2.589, 2.402); force (0.0935, 0.0211, -0.0979); work (0.0133)
C7: at (-4.285, -0.425, 2.379); relaxed (-4.084, -0.358, 2.294); force (0.0463, 0.0527, 0.0224); work (0.0055)
C8: at (-4.774, -0.533, -0.315); relaxed (-4.691, -0.362, -0.461); force (0.1016, 0.0583, -0.0728); work (0.0145)
C9: at (-2.694, 0.274, -2.564); relaxed (-2.770, 0.259, -2.443); force (-0.0680, 0.1005, 0.1777); work (0.0126)
C10: at (-2.526, -1.056, -4.510); relaxed (-2.455, -1.253, -4.570); force (-0.0120, -0.1302, -0.0986); work (0.0154)
C11: at (-0.746, -0.628, -6.301); relaxed (-0.683, -0.559, -6.374); force (-0.0300, 0.0517, 0.0606); work (-0.0014)
N12: at (0.518, 1.391, -6.011); relaxed (0.763, 1.506, -6.207); force (0.1046, 0.0792, -0.0280); work (0.0201)
C13: at (0.533, 3.107, -4.139); relaxed (0.434, 2.953, -4.167); force (-0.4431, -0.4670, -0.0386); work (0.0584)
C14: at (-1.525, 2.635, -2.270); relaxed (-1.292, 2.420, -2.260); force (0.0746, -0.1204, -0.2129); work (0.0206)
C15: at (-4.582, -2.758, 1.073); relaxed (-4.754, -2.808, 0.950); force (-0.0958, -0.0835, -0.0194); work (0.0115)
C16: at (3.829, -0.867, 0.216); relaxed (3.879, -0.976, 0.252); force (0.1043, -0.0144, -0.0551); work (0.0024)
C17: at (6.035, 0.479, 0.907); relaxed (5.918, 0.531, 0.901); force (-0.0584, 0.0235, 0.0323); work (0.0039)
H18: at (7.461, 3.139, 3.637); relaxed (7.507, 3.056, 3.668); force (-0.0022, 0.0014, 0.0104); work (0.0001)
H19: at (3.932, 2.799, 6.630); relaxed (3.837, 2.708, 6.541); force (-0.0036, 0.0105, 0.0156); work (-0.0010)
H20: at (0.310, 0.261, 5.228); relaxed (0.197, 0.053, 5.415); force (-0.2208, -0.0049, 0.1820); work (0.0300)
H21: at (-2.359, -3.640, 3.958); relaxed (-2.307, -3.585, 4.196); force (0.0086, -0.0579, 0.0963); work (0.0101)
H22: at (-4.817, 0.695, 3.893); relaxed (-5.086, 0.547, 3.817); force (-0.0294, 0.0139, 0.0208); work (0.0021)
H23: at (-6.437, 0.276, -0.723); relaxed (-6.556, 0.377, -0.905); force (-0.0663, 0.0174, -0.0204); work (0.0067)
H24: at (-3.534, -2.813, -4.614); relaxed (-3.538, -2.973, -4.792); force (-0.0085, -0.0081, 0.0009); work (0.0006)
H25: at (-0.354, -1.628, -7.820); relaxed (-0.394, -1.722, -8.032); force (0.0114, -0.0536, -0.0698); work (0.0097)
H26: at (1.450, 4.227, -3.899); relaxed (1.624, 4.611, -4.039); force (0.3513, 0.4158, 0.0652); work (0.1058)
H27: at (-1.525, 3.564, -0.852); relaxed (-1.436, 3.642, -0.627); force (-0.0127, 0.1197, 0.1856); work (0.0250)
H28: at (-6.210, -3.883, 1.318); relaxed (-6.342, -4.030, 1.291); force (-0.0059, -0.0250, 0.0039); work (0.0022)
H29: at (4.143, -2.101, -1.726); relaxed (3.828, -2.003, -1.513); force (-0.0268, 0.0322, 0.0562); work (0.0118)
H30: at (7.570, 0.783, -0.432); relaxed (7.507, 0.675, -0.377); force (-0.0021, -0.0030, 0.0093); work (0.0005)

Sum of the work: 0.4523 hartree. Energy above the relaxed shape: 0.4005 hartree

## C=C[C@H](O)c1cccs1

C1: at (-2.675, 4.943, 0.311); relaxed (-2.732, 5.022, 0.320); force (-0.0121, 0.0770, 0.0497); work (0.0036)
C2: at (-2.333, 2.841, -0.834); relaxed (-2.368, 2.802, -0.800); force (0.0007, -0.0737, -0.0206); work (0.0011)
C3: at (-2.097, 0.358, 0.622); relaxed (-2.070, 0.343, 0.577); force (0.0277, 0.0107, -0.0114); work (0.0006)
O4: at (-2.521, 0.831, 3.234); relaxed (-2.342, 0.793, 3.208); force (0.0426, -0.0625, 0.0339); work (0.0046)
C5: at (0.488, -0.906, -0.055); relaxed (0.400, -0.915, -0.029); force (-0.0459, 0.0014, 0.0172); work (0.0022)
C6: at (0.824, -3.394, -0.858); relaxed (0.763, -3.342, -0.844); force (-0.0803, 0.0263, 0.0050); work (0.0032)
C7: at (3.278, -3.920, -1.200); relaxed (3.357, -3.958, -1.182); force (0.0753, 0.0164, 0.0062); work (0.0027)
C8: at (4.934, -1.940, -0.541); relaxed (4.905, -1.975, -0.608); force (-0.0641, -0.0071, -0.0020); work (0.0011)
S9: at (3.223, 0.681, 0.409); relaxed (3.238, 0.634, 0.326); force (0.0100, -0.0154, -0.0064); work (0.0007)
H10: at (-2.753, 5.124, 2.464); relaxed (-2.848, 5.163, 2.352); force (0.0021, -0.0067, -0.0367); work (0.0018)
H11: at (-2.941, 6.713, -0.745); relaxed (-2.918, 6.727, -0.785); force (0.0027, -0.0093, 0.0056); work (-0.0001)
H12: at (-2.345, 2.567, -2.894); relaxed (-2.249, 2.664, -2.841); force (0.0020, 0.0069, 0.0102); work (0.0007)
H13: at (-3.562, -0.903, 0.057); relaxed (-3.556, -0.951, -0.071); force (-0.0103, -0.0130, -0.0141); work (0.0012)
H14: at (-1.727, -0.783, 4.154); relaxed (-1.771, -0.692, 4.076); force (-0.0306, 0.0607, -0.0309); work (0.0046)
H15: at (-0.881, -4.615, -1.278); relaxed (-0.782, -4.629, -1.191); force (0.0277, 0.0141, 0.0065); work (0.0016)
H16: at (3.972, -5.651, -1.849); relaxed (4.035, -5.772, -1.816); force (0.0103, -0.0234, -0.0091); work (0.0016)
H17: at (6.859, -1.791, -0.673); relaxed (6.937, -1.911, -0.686); force (0.0424, -0.0023, -0.0031); work (0.0018)

Sum of the work: 0.0329 hartree. Energy above the relaxed shape: 0.0334 hartree